## Proton affinities (calculated, isolated molecules, 298.15 K, from a machine-learned potential, ±0.5 kcal/mol)

### O=C(O)C=CCC1CC1

| ion formed | atom | proton affinity (kcal/mol) |
| --- | --- | --- |
| OC(=[OH+])C=CCC1CC1 | O | 200.0 |

### O=C(O)C=CC[N+](=O)[O-]

| ion formed | atom | proton affinity (kcal/mol) |
| --- | --- | --- |
| O=[N+]([O-])CC=CC(O)=[OH+] | O | 196.5 |

### O=C(O)CC=CCCl

| ion formed | atom | proton affinity (kcal/mol) |
| --- | --- | --- |
| OC(=[OH+])CC=CCCl | O | 198.1 |
| O=C([OH2+])CC=CCCl | O | 179.7 |

### O=CC=CCBr

| ion formed | atom | proton affinity (kcal/mol) |
| --- | --- | --- |
| [OH+]=CC=CCBr | O | 194.4 |

### O=CC=CCC1CC1

| ion formed | atom | proton affinity (kcal/mol) |
| --- | --- | --- |
| [OH+]=CC=CCC1CC1 | O | 201.2 |

### O=CC=CC[N+](=O)[O-]

| ion formed | atom | proton affinity (kcal/mol) |
| --- | --- | --- |
| O=[N+]([O-])CC=CC=[OH+] | O | 193.1 |

### O=CCC=CC(=O)O

| ion formed | atom | proton affinity (kcal/mol) |
| --- | --- | --- |
| O=CCC=CC(O)=[OH+] | O | 196.3 |

### O=CCC=CC1CC1

| ion formed | atom | proton affinity (kcal/mol) |
| --- | --- | --- |
| [OH+]=CCC=CC1CC1 | O | 195.8 |